## Reaction energies (computed, isolated molecules, 298.15 K, machine-learned potential, ±1 kcal/mol)

reaction	type	ΔH (kcal/mol)
C=C(Br)COC=Cc1ccc(C#N)cc1 + 1,3-butadiene (C=CC=C) = N#Cc1ccc(C=COCC2(Br)CC=CCC2)cc1	Diels-Alder reaction with 1,3-butadiene	-43.4